**Computed reaction enthalpies from bond strengths (gas phase, 298.15 K, bond dissociation enthalpies in kJ/mol, ±1.9 kJ/mol)**

C=CCCC(=N)N + F (hydrogen fluoride) → N=C(N)CCF + C=C (ethylene); broken C-C in C=CCCC(=N)N 418.9, F-H in F (hydrogen fluoride) 570.3; formed C-F in N=C(N)CCF 473.6, C-H in C=C (ethylene) 462.1; ΔH 989.2 - 935.7 = 53.5 kJ/mol